**Reaction energies (computed, isolated molecules, 298.15 K, ±0.04 eV)**

| reaction | ΔH (eV) | Gibbs energy of reaction (eV) |
| --- | --- | --- |
| CC(C)c1cc(C(=O)O)cc(C=O)n1 + ClCl (chlorine) = CC(C)c1cc(C(=O)O)c(Cl)c(C=O)n1 + Cl (hydrogen chloride) | -0.809 | -0.796 |
| CC(C)c1cc(C(=O)O)cc(CN)n1 + CO (methanol) = COC(=O)c1cc(CN)nc(C(C)C)c1 + O (water) | -0.225 | -0.170 |